# Calculated bond dissociation enthalpies (gas phase, 298.15 K, ±2 kJ/mol)

## 2-trifluoromethylthiophene, FC(F)(F)c1cccs1

bond: radicals formed; bond dissociation enthalpy (kJ/mol)
- C-C: F[C](F)F + [c]1cccs1; 475
- C-H: FC(F)(F)c1c[c]cs1 + hydrogen atom, [H]; 486
- C-H: FC(F)(F)c1[c]ccs1 + hydrogen atom, [H]; 490
- C-F: fluorine atom, [F] + F[C](F)c1cccs1; 492
- C-H: FC(F)(F)c1cc[c]s1 + hydrogen atom, [H]; 494

## 2-difluoromethylthiophene, FC(F)c1cccs1

- C-H: F[C](F)c1cccs1 + hydrogen atom, [H]; 389
- C-F: fluorine atom, [F] + F[CH]c1cccs1; 442
- C-C: F[CH]F + [c]1cccs1; 460
- C-H: FC(F)c1[c]ccs1 + hydrogen atom, [H]; 485
- C-H: FC(F)c1c[c]cs1 + hydrogen atom, [H]; 486
- C-H: FC(F)c1cc[c]s1 + hydrogen atom, [H]; 493

## Fc1ccc(-c2ccc(C3CCC3)s2)cc1

- C-H: Fc1ccc(-c2ccc([C]3CCC3)s2)cc1 + hydrogen atom, [H]; 347
- C-H: Fc1ccc(-c2ccc(C3[CH]CC3)s2)cc1 + hydrogen atom, [H]; 420
- C-H: Fc1ccc(-c2ccc(C3C[CH]C3)s2)cc1 + hydrogen atom, [H]; 421
- C-C: Fc1ccc(-c2cc[c]s2)cc1 + [CH]1CCC1; 459
- C-H: Fc1c[c]c(-c2ccc(C3CCC3)s2)cc1 + hydrogen atom, [H]; 473
- C-H: Fc1ccc(-c2[c]cc(C3CCC3)s2)cc1 + hydrogen atom, [H]; 481
- C-H: Fc1[c]cc(-c2ccc(C3CCC3)s2)cc1 + hydrogen atom, [H]; 482
- C-H: Fc1ccc(-c2c[c]c(C3CCC3)s2)cc1 + hydrogen atom, [H]; 482
- C-C: Fc1cc[c]cc1 + [c]1ccc(C2CCC2)s1; 519
- C-F: fluorine atom, [F] + [c]1ccc(-c2ccc(C3CCC3)s2)cc1; 530

## Fc1ccc(-c2ccc(Cl)cc2)s1

- C-Cl: Fc1ccc(-c2cc[c]cc2)s1 + chlorine atom, [Cl]; 405
- C-H: Fc1ccc(-c2[c]cc(Cl)cc2)s1 + hydrogen atom, [H]; 471
- C-H: Fc1ccc(-c2c[c]c(Cl)cc2)s1 + hydrogen atom, [H]; 479
- C-H: Fc1c[c]c(-c2ccc(Cl)cc2)s1 + hydrogen atom, [H]; 480
- C-H: Fc1[c]cc(-c2ccc(Cl)cc2)s1 + hydrogen atom, [H]; 492
- C-F: fluorine atom, [F] + Clc1ccc(-c2cc[c]s2)cc1; 517
- C-C: Fc1cc[c]s1 + Clc1cc[c]cc1; 518

## N#Cc1ccc(-c2ccc(Br)s2)cc1

- C-Br: N#Cc1ccc(-c2cc[c]s2)cc1 + bromine atom, [Br]; 349
- C-H: N#Cc1c[c]c(-c2ccc(Br)s2)cc1 + hydrogen atom, [H]; 473
- C-H: N#Cc1[c]cc(-c2ccc(Br)s2)cc1 + hydrogen atom, [H]; 479
- C-H: N#Cc1ccc(-c2[c]cc(Br)s2)cc1 + hydrogen atom, [H]; 480
- C-H: N#Cc1ccc(-c2c[c]c(Br)s2)cc1 + hydrogen atom, [H]; 490
- C-C: N#Cc1cc[c]cc1 + Brc1cc[c]s1; 517
- C-C: [C]#N + Brc1ccc(-c2cc[c]cc2)s1; 559

## N#Cc1ccc(-c2ccc(C3CC3)s2)cc1

- C-H: N#Cc1ccc(-c2ccc([C]3CC3)s2)cc1 + hydrogen atom, [H]; 388
- C-H: N#Cc1ccc(-c2ccc(C3[CH]C3)s2)cc1 + hydrogen atom, [H]; 452
- C-H: N#Cc1c[c]c(-c2ccc(C3CC3)s2)cc1 + hydrogen atom, [H]; 473
- C-H: N#Cc1[c]cc(-c2ccc(C3CC3)s2)cc1 + hydrogen atom, [H]; 479
- C-H: N#Cc1ccc(-c2[c]cc(C3CC3)s2)cc1 + hydrogen atom, [H]; 480
- C-H: N#Cc1ccc(-c2c[c]c(C3CC3)s2)cc1 + hydrogen atom, [H]; 483
- C-C: N#Cc1ccc(-c2cc[c]s2)cc1 + [CH]1CC1; 492
- C-C: N#Cc1cc[c]cc1 + [c]1ccc(C2CC2)s1; 519
- C-C: [C]#N + [c]1ccc(-c2ccc(C3CC3)s2)cc1; 562

## N#Cc1ccc(-c2ccc(CF)s2)cc1

- C-H: N#Cc1ccc(-c2ccc([CH]F)s2)cc1 + hydrogen atom, [H]; 354
- C-F: [CH2]c1ccc(-c2ccc(C#N)cc2)s1 + fluorine atom, [F]; 393
- C-C: N#Cc1ccc(-c2cc[c]s2)cc1 + [CH2]F; 453
- C-H: N#Cc1c[c]c(-c2ccc(CF)s2)cc1 + hydrogen atom, [H]; 474
- C-H: N#Cc1[c]cc(-c2ccc(CF)s2)cc1 + hydrogen atom, [H]; 479
- C-H: N#Cc1ccc(-c2[c]cc(CF)s2)cc1 + hydrogen atom, [H]; 482
- C-H: N#Cc1ccc(-c2c[c]c(CF)s2)cc1 + hydrogen atom, [H]; 485
- C-C: N#Cc1cc[c]cc1 + FCc1cc[c]s1; 517
- C-C: [C]#N + FCc1ccc(-c2cc[c]cc2)s1; 560

## N#Cc1ccc(-c2ccc(Cl)cc2)s1

- C-Cl: N#Cc1ccc(-c2cc[c]cc2)s1 + chlorine atom, [Cl]; 406
- C-H: N#Cc1ccc(-c2[c]cc(Cl)cc2)s1 + hydrogen atom, [H]; 473
- C-H: N#Cc1ccc(-c2c[c]c(Cl)cc2)s1 + hydrogen atom, [H]; 480
- C-H: N#Cc1c[c]c(-c2ccc(Cl)cc2)s1 + hydrogen atom, [H]; 485
- C-H: N#Cc1[c]cc(-c2ccc(Cl)cc2)s1 + hydrogen atom, [H]; 490
- C-C: N#Cc1cc[c]s1 + Clc1cc[c]cc1; 519
- C-C: [C]#N + Clc1ccc(-c2cc[c]s2)cc1; 574